# Reaction energies, computed (gas phase, 298.15 K, machine-learned potential, ±3 kJ/mol)

reaction: type, ΔH (kJ/mol), ΔG (kJ/mol)
N#CC(N)Cc1ccco1 + O[N+](=O)[O-] → N#CC(N)Cc1ccc([N+](=O)[O-])o1 + O: nitration of the aromatic ring with nitric acid, -106, -100
N#CC(N)Cc1ccco1 + C → CCc1ccco1 + N#CCN: exchange of groups with methane, 21, 10
N#CC(N)Cc1ccco1 + O → NC(=O)C(N)Cc1ccco1: addition of water to the C≡N bond, -92, -44
N#CC(N)Cc1ccco1 + O[N+](=O)[O-] → N#CC(N)Cc1occc1[N+](=O)[O-] + O: nitration of the aromatic ring with nitric acid, -118, -111
N#CC(N)Cc1ccco1 + ClCl → N#CC(N)Cc1cc(Cl)co1 + Cl: chlorination of the aromatic ring, -108, -105
N#CC(N)Cc1ccco1 + C → C#N + CC(N)Cc1ccco1: exchange of groups with methane, 25, 23
N#CC(N)Cc1ccco1 + ClCl → N#CC(N)(Cl)Cc1ccco1 + Cl: chlorination of a saturated carbon, -121, -118
N#CC(N)Cc1ccco1 + ClCl → N#CC(N)C(Cl)c1ccco1 + Cl: chlorination of a saturated carbon, -110, -109
N#CCC(N)(C#N)Cc1cccs1 + O[N+](=O)[O-] → N#CCC(N)(C#N)Cc1sccc1[N+](=O)[O-] + O: nitration of the aromatic ring with nitric acid, -114, -105
N#CCC(N)(C#N)Cc1cccs1 + ClCl → N#CC(Cl)C(N)(C#N)Cc1cccs1 + Cl: chlorination of a saturated carbon, -93, -90
N#CCC(N)(C#N)Cc1cccs1 + O[N+](=O)[O-] → N#CCC(N)(C#N)Cc1cc([N+](=O)[O-])cs1 + O: nitration of the aromatic ring with nitric acid, -116, -109
N#CCC(N)(C#N)Cc1cccs1 + ClCl → N#CCC(N)(C#N)Cc1cc(Cl)cs1 + Cl: chlorination of the aromatic ring, -113, -111
N#CCC(N)(C#N)Cc1cccs1 + C → CCC#N + N#CC(N)Cc1cccs1: exchange of groups with methane, 15, 4
N#CCC(N)(C#N)Cc1cccs1 + O → N#CCC(N)(Cc1cccs1)C(N)=O: addition of water to the C≡N bond, -101, -52
N#CCC(N)(C#N)Cc1cccs1 + ClCl → N#CCC(N)(C#N)Cc1sccc1Cl + Cl: chlorination of the aromatic ring, -115, -112
N#CCC(N)(C#N)Cc1cccs1 + C → CCc1cccs1 + N#CCC(N)C#N: exchange of groups with methane, 31, 18
N#CCC(N)(C#N)c1ccc(F)cc1 + C → CC#N + N#CCC(N)c1ccc(F)cc1: exchange of groups with methane, -7, -14
N#CCC(N)(C#N)c1ccc(F)cc1 + O[N+](=O)[O-] → N#CCC(N)(C#N)c1ccc(F)cc1[N+](=O)[O-] + O: nitration of the aromatic ring with nitric acid, -91, -83
N#CCC(N)(C#N)c1ccc(F)cc1 + ClCl → N#CCC(N)(C#N)c1ccc(F)c(Cl)c1 + Cl: chlorination of the aromatic ring, -109, -106
N#CCC(N)(C#N)c1ccc(F)cc1 + ClCl → N#CC(Cl)C(N)(C#N)c1ccc(F)cc1 + Cl: chlorination of a saturated carbon, -93, -90
N#CCC(N)(C#N)c1ccc(F)cc1 + ClCl → N#CCC(N)(C#N)c1ccc(F)cc1Cl + Cl: chlorination of the aromatic ring, -103, -98
N#CCC(N)(C#N)c1ccc(F)cc1 + O → N#CC(N)(CC(N)=O)c1ccc(F)cc1: addition of water to the C≡N bond, -84, -36
N#CCC(N)(C#N)c1ccc(F)cc1 + C → Cc1ccc(F)cc1 + N#CCC(N)C#N: exchange of groups with methane, 20, 6
N#CCC(N)(C#N)c1ccc(F)cc1 + O[N+](=O)[O-] → N#CCC(N)(C#N)c1ccc(F)c([N+](=O)[O-])c1 + O: nitration of the aromatic ring with nitric acid, -91, -84
N#Cc1ccc(C(N)(C#N)CB(O)O)cc1 + O → N#Cc1ccc(C(N)(CB(O)O)C(N)=O)cc1: addition of water to the C≡N bond, -95, -45
N#Cc1ccc(C(N)(C#N)CB(O)O)cc1 + ClCl → N#Cc1ccc(C(N)(C#N)CB(O)O)cc1Cl + Cl: chlorination of the aromatic ring, -119, -114
N#Cc1ccc(C(N)(C#N)CB(O)O)cc1 + C → CCB(O)O + N#Cc1ccc(C(N)C#N)cc1: exchange of groups with methane, 42, 27
N#Cc1ccc(C(N)(C#N)CB(O)O)cc1 + O[N+](=O)[O-] → N#Cc1ccc(C(N)(C#N)CB(O)O)c([N+](=O)[O-])c1 + O: nitration of the aromatic ring with nitric acid, -89, -79
N#Cc1ccc(C(N)(C#N)CB(O)O)cc1 + C → CC#N + N#Cc1ccc(C(N)CB(O)O)cc1: exchange of groups with methane, -7, -11
N#Cc1ccc(C(N)(C#N)CB(O)O)cc1 + ClCl → N#Cc1ccc(C(N)(C#N)C(Cl)B(O)O)cc1 + Cl: chlorination of a saturated carbon, -120, -115
N#Cc1ccc(C(N)(C#N)CB(O)O)cc1 + ClCl → N#Cc1ccc(C(N)(C#N)CB(O)O)c(Cl)c1 + Cl: chlorination of the aromatic ring, -103, -99
N#Cc1ccc(C(N)(C#N)CB(O)O)cc1 + O → N#CC(N)(CB(O)O)c1ccc(C(N)=O)cc1: addition of water to the C≡N bond, -81, -32